Calculated positions (Å) and forces (meV/Å, ±9), a distorted molecule. Atoms in the order of the SMILES, hydrogens last

SC/C=C/[C@@H]1CO1

Energy above the relaxed shape: 5318 meV

15
positions, forces
S -1.929 2.797 -0.059 484 -907 1180
C -0.727 1.797 1.224 4192 1975 -8097
C -0.490 0.428 0.631 2025 -2544 607
C 0.758 -0.168 0.199 -3781 22480 4897
C 0.921 -1.334 0.002 5621 -18672 -4814
C 0.489 -2.105 -1.258 -3880 1276 -1726
O -0.014 -2.390 0.052 -1128 514 -169
H -1.228 2.443 -1.147 28 -18 205
H 0.269 2.532 0.952 -2463 -2307 1365
H -1.070 1.987 2.135 -1571 232 3706
H -1.240 -0.393 0.765 187 1181 -85
H 1.702 0.701 0.175 -2568 -2939 -73
H 1.913 -1.803 0.188 -293 813 480
H 0.887 -3.032 -1.738 211 1292 303
H -0.426 -1.380 -2.004 2937 -2376 2219